# Computed deprotonation enthalpies of CN(C)c1ccc(C(N)=O)cc1 (isolated molecules, 298.15 K, ±0.5 kcal/mol)

ion formed,atom,deprotonation enthalpy (kcal/mol)
CN(C)c1ccc(C([NH-])=O)cc1,N,357.0